Heats of reaction (computed, isolated molecules, 298.15 K, ±0.7 kcal/mol)

reaction: type; reaction enthalpy (kcal/mol); ΔG (kcal/mol)
C#CC1CN(C(C)(C)C)CCO1 + methane, C → acetylene, C#C + CC1CN(C(C)(C)C)CCO1: exchange of groups with methane; 2.6; 2.7
C#CC1CN(C(C)(C)C)CCO1 + chlorine, ClCl → C#CC1OCCN(C(C)(C)C)C1Cl + hydrogen chloride, Cl: chlorination of a saturated carbon; -34.2; -33.3
C#CC1CN(C(C)(C)C)CCO1 + hydrogen, [H][H] → C=CC1CN(C(C)(C)C)CCO1: hydrogenation of the C#C bond to C=C; -43.0; -34.0
C#CC1CN(C(C)(C)C)CCO1 + chlorine, ClCl → C#CC1CN(C(C)(C)C)CC(Cl)O1 + hydrogen chloride, Cl: chlorination of a saturated carbon; -32.7; -32.1
CC(=O)C(Cl)CO + methane, C → CC(Cl)CO + acetaldehyde, CC=O: exchange of groups with methane; 6.5; 4.5
CC(=O)C(Cl)CO + water, O → CC(=O)C(O)CO + hydrogen chloride, Cl: exchange of chlorine for hydroxyl; 0.8; 1.8
CC(=O)C(Cl)CO + hydroxylamine, NO → CC(=NO)C(Cl)CO + water, O: oxime formation; -10.9; -9.5
CC(=O)C(Cl)CO + hydrogen, [H][H] → CC(O)C(Cl)CO: hydrogenation of the C=O bond; -15.5; -5.7
CC(=O)C=CCc1ccccc1 + hydroxylamine, NO → CC(C=CCc1ccccc1)=NO + water, O: oxime formation; -11.9; -10.4
CC(=O)C=CCc1ccccc1 + nitric acid, O[N+](=O)[O-] → CC(=O)C=CCc1ccccc1[N+](=O)[O-] + water, O: nitration of the aromatic ring with nitric acid; -27.9; -26.0
CC(=O)C=CCc1ccccc1 + methylamine, CN → CN=C(C)C=CCc1ccccc1 + water, O: imine formation with methylamine; -0.7; 1.0
CC(=O)C=CCc1ccccc1 + nitric acid, O[N+](=O)[O-] → CC(=O)C=CCc1ccc([N+](=O)[O-])cc1 + water, O: nitration of the aromatic ring with nitric acid; -30.2; -28.6